Isomers (computed, isolated molecules, 298.15 K, ±1.2 kJ/mol)

**C5H9N5O4S2**

isomer: relative enthalpy (kJ/mol)
CN[C@@H]1OCO[C@H]1S(=O)(=O)Nc1nnsn1: 0
CN[C@@H]1OCO[C@@H]1S(=O)(=O)Nc1nnsn1: 5

**C18H26N2O**

O=C(Nc1cccnc1)[C@@H]1CC[C@@H]2CCCCCC[C@H]2C1: 23
O=C(Nc1cccnc1)[C@@H]1CC[C@H]2CCCCCC[C@@H]2C1: 0
O=C(Nc1cccnc1)[C@@H]1CC[C@@H]2CCCCCC[C@@H]2C1: 2
O=C(Nc1cccnc1)[C@@H]1CC[C@H]2CCCCCC[C@H]2C1: 27